# Computed enthalpies of isomers of C4H4F3NO2 (gas phase, 298.15 K, ±0.02 eV)

isomer,enthalpy above the lowest of these (eV)
O=C1N[C@@H](C(F)(F)F)[C@@H]1O,0.264
O=C1C[C@@H](OC(F)(F)F)N1,0.000